**Conformers of Cc1ncoc1NC(=O)NC1(C#N)CCCCC1 (computed, isolated molecules, atoms numbered as in the SMILES, hydrogens last, machine-learned potential, ±0.4 kJ/mol)**

conformer: shape | relative energy (kJ/mol)
- 1: O5-C6-N7-C8 -99°; C6-N7-C8-O9 170°; N7-C8-N10-C11 171°; C8-N10-C11-C12 -56°; N10 on C11 equatorial; C12 on C11 axial | 0.0
- 2: O5-C6-N7-C8 90°; C6-N7-C8-O9 -170°; N7-C8-N10-C11 175°; C8-N10-C11-C12 -179°; N10 on C11 equatorial; C12 on C11 axial | 0.4
- 3: O5-C6-N7-C8 -99°; C6-N7-C8-O9 172°; N7-C8-N10-C11 173°; C8-N10-C11-C12 -57°; N10 on C11 axial; C12 on C11 equatorial | 1.6
- 4: O5-C6-N7-C8 -87°; C6-N7-C8-O9 -7°; N7-C8-N10-C11 170°; C8-N10-C11-C12 -176°; N10 on C11 equatorial; C12 on C11 axial | 10.7